# Bond dissociation enthalpy by substituent, calculated (isolated molecules, 298.15 K, from a machine-learned potential, ±1.9 kJ/mol)

| substituent | molecule | product | bond dissociation enthalpy (kJ/mol) |
| --- | --- | --- | --- |
| mercapto | CC(S)CCC1CC1 | [CH2]C(S)CCC1CC1 + [H] | 422 |
| methyl | CC(C)CCC1CC1 | [CH2]C(C)CCC1CC1 + [H] | 425 |
| azidocarbonyl | CC(CCC1CC1)C(=O)N=[N+]=[N-] | [CH2]C(CCC1CC1)C(=O)N=[N+]=[N-] + [H] | 427 |
| azido | CC(CCC1CC1)N=[N+]=[N-] | [CH2]C(CCC1CC1)N=[N+]=[N-] + [H] | 430 |
| acetoxy | CC(=O)OC(C)CCC1CC1 | [CH2]C(CCC1CC1)OC(C)=O + [H] | 430 |
| fluoro | CC(F)CCC1CC1 | [CH2]C(F)CCC1CC1 + [H] | 431 |
| methylsulfonyloxy | CC(CCC1CC1)OS(C)(=O)=O | [CH2]C(CCC1CC1)OS(C)(=O)=O + [H] | 431 |
| phosphonooxy | CC(CCC1CC1)OP(=O)(O)O | [CH2]C(CCC1CC1)OP(=O)(O)O + [H] | 432 |

| substituent | molecule | product | bond dissociation enthalpy (kJ/mol) |
| --- | --- | --- | --- |
| vinyl | C=CCCC(C)[N+](=O)[O-] | [CH2]C(CCC=C)[N+](=O)[O-] + [H] | 431 |
| isopropyl | CC(C)CCC(C)[N+](=O)[O-] | [CH2]C(CCC(C)C)[N+](=O)[O-] + [H] | 431 |
| ethynyl | C#CCCC(C)[N+](=O)[O-] | C#CCCC([CH2])[N+](=O)[O-] + [H] | 431 |
| chloro | CC(CCCl)[N+](=O)[O-] | [CH2]C(CCCl)[N+](=O)[O-] + [H] | 431 |
| mercapto | CC(CCS)[N+](=O)[O-] | [CH2]C(CCS)[N+](=O)[O-] + [H] | 431 |
| formyl | CC(CCC=O)[N+](=O)[O-] | [CH2]C(CCC=O)[N+](=O)[O-] + [H] | 432 |
| nitro | CC(CC[N+](=O)[O-])[N+](=O)[O-] | [CH2]C(CC[N+](=O)[O-])[N+](=O)[O-] + [H] | 432 |
| methyl | CCCC(C)[N+](=O)[O-] | [CH2]C(CCC)[N+](=O)[O-] + [H] | 432 |

| substituent | molecule | product | bond dissociation enthalpy (kJ/mol) |
| --- | --- | --- | --- |
| aminomethyl | Cc1cc2ccc(CN)cc2o1 | Cc1[c]c2ccc(CN)cc2o1 + [H] | 502 |
| methyl | Cc1ccc2cc(C)oc2c1 | Cc1ccc2[c]c(C)oc2c1 + [H] | 502 |
| methylthio | CSc1ccc2cc(C)oc2c1 | CSc1ccc2[c]c(C)oc2c1 + [H] | 503 |
| carbamoyl | Cc1cc2ccc(C(N)=O)cc2o1 | Cc1[c]c2ccc(C(N)=O)cc2o1 + [H] | 503 |
| bromo | Cc1cc2ccc(Br)cc2o1 | Cc1[c]c2ccc(Br)cc2o1 + [H] | 503 |
| carboxy | Cc1cc2ccc(C(=O)O)cc2o1 | Cc1[c]c2ccc(C(=O)O)cc2o1 + [H] | 503 |
| formyl | Cc1cc2ccc(C=O)cc2o1 | Cc1[c]c2ccc(C=O)cc2o1 + [H] | 504 |
| cyano | Cc1cc2ccc(C#N)cc2o1 | Cc1[c]c2ccc(C#N)cc2o1 + [H] | 504 |